# Bond lengths and angles (computed, gas phase, atoms numbered as in the SMILES, hydrogens last)

## CO[C@H]1CCCNC1

bond	length (Å)
C1-O2	1.408
O2-C3	1.421
C3-C4	1.526
C4-C5	1.525
C5-C6	1.527
C6-N7	1.460
N7-C8	1.457
C8-C3	1.522

angle	value (degrees)
C1-O2-C3	113.8
O2-C3-C4	112.6
O2-C3-C8	105.7
C4-C3-C8	109.9
C3-C4-C5	110.6
C4-C5-C6	110.2
C5-C6-N7	113.8
C6-N7-C8	111.5
N7-C8-C3	113.6

## CC(C)[C@H]1C(=O)N[C@@H]1c1ccc(F)cc1

bond	length (Å)
C1-C2	1.524
C2-C3	1.524
C2-C4	1.518
C4-C5	1.538
C5=O6	1.203
C5-N7	1.370
N7-C8	1.465
C8-C9	1.500
C9:C10	1.395
C10:C11	1.388
C11:C12	1.385
C12-F13	1.343
C12:C14	1.381
C14:C15	1.392
C8-C4	1.563
C15:C9	1.392

angle	value (degrees)
C1-C2-C3	111.1
C1-C2-C4	110.3
C3-C2-C4	110.2
C2-C4-C5	116.6
C2-C4-C8	117.7
C5-C4-C8	85.5
C4-C5-O6	136.1
C4-C5-N7	91.4
O6-C5-N7	132.5
C5-N7-C8	95.8
N7-C8-C9	116.1
N7-C8-C4	87.0
C9-C8-C4	117.9
C8-C9-C10	120.8

## COC(=O)[C@H]1[C@H]2C[C@H]2[C@](Cl)(S(N)(=O)=O)[C@H]2CC[C@@H](S)[C@H](C(N)=O)[C@H]12

bond	length (Å)
C1-O2	1.435
O2-C3	1.332
C3=O4	1.212
C3-C5	1.512
C5-C6	1.510
C6-C7	1.501
C7-C8	1.501
C8-C9	1.504
C9-Cl10	1.795
C9-S11	1.828
S11-N12	1.632
S11=O13	1.431
S11=O14	1.425
C9-C15	1.557
C15-C16	1.530
C16-C17	1.526
C17-C18	1.527
C18-S19	1.833
C18-C20	1.538
C20-C21	1.530
C21-N22	1.351
C21=O23	1.223
C20-C24	1.546
C24-C5	1.534
C8-C6	1.500
C24-C15	1.541

angle	value (degrees)
C1-O2-C3	115.0
O2-C3-O4	122.9
O2-C3-C5	112.5
O4-C3-C5	124.6
C3-C5-C6	111.7
C3-C5-C24	108.8
C6-C5-C24	111.2
C5-C6-C7	121.0
C5-C6-C8	117.9
C7-C6-C8	60.0
C6-C7-C8	60.0
C7-C8-C9	121.3
C7-C8-C6	60.0
C9-C8-C6	119.7

## COC(=O)[C@H]1[C@H]2C[C@@H]2[C@](Cl)(S(N)(=O)=O)[C@@H]2CC[C@@H](S)[C@H](C(N)=O)[C@@H]12

bond	length (Å)
C1-O2	1.432
O2-C3	1.339
C3=O4	1.209
C3-C5	1.507
C5-C6	1.510
C6-C7	1.509
C7-C8	1.505
C8-C9	1.494
C9-Cl10	1.802
C9-S11	1.822
S11-N12	1.638
S11=O13	1.431
S11=O14	1.423
C9-C15	1.576
C15-C16	1.528
C16-C17	1.523
C17-C18	1.520
C18-S19	1.820
C18-C20	1.528
C20-C21	1.520
C21-N22	1.362
C21=O23	1.216
C20-C24	1.543
C24-C5	1.563
C8-C6	1.492
C24-C15	1.567

angle	value (degrees)
C1-O2-C3	114.7
O2-C3-O4	123.0
O2-C3-C5	110.5
O4-C3-C5	126.4
C3-C5-C6	112.5
C3-C5-C24	115.5
C6-C5-C24	101.1
C5-C6-C7	140.8
C5-C6-C8	109.7
C7-C6-C8	60.2
C6-C7-C8	59.3
C7-C8-C9	144.3
C7-C8-C6	60.5
C9-C8-C6	112.4

## CSC[C@H](OC(C)=O)c1ccccc1

bond	length (Å)
C1-S2	1.801
S2-C3	1.801
C3-C4	1.526
C4-O5	1.436
O5-C6	1.350
C6-C7	1.498
C6=O8	1.204
C4-C9	1.504
C9:C10	1.392
C10:C11	1.392
C11:C12	1.389
C12:C13	1.392
C13:C14	1.389
C14:C9	1.395

angle	value (degrees)
C1-S2-C3	100.0
S2-C3-C4	115.1
C3-C4-O5	108.3
C3-C4-C9	110.9
O5-C4-C9	108.8
C4-O5-C6	116.7
O5-C6-C7	110.4
O5-C6-O8	124.3
C7-C6-O8	125.3
C4-C9-C10	120.0
C4-C9-C14	120.6
C10-C9-C14	119.3
C9-C10-C11	120.5
C10-C11-C12	120.0

## C=CCC=[N+]=[N-]

bond	length (Å)
C1=C2	1.332
C2-C3	1.499
C3-C4	1.507
C4=N5	1.297
N5=N6	1.140

angle	value (degrees)
C1-C2-C3	123.7
C2-C3-C4	112.3
C3-C4-N5	118.9
C4-N5-N6	177.4